Bond strengths, computed (isolated molecules, 298.15 K, ±0.03 eV)

CC(=O)c1c(O)cnnc1C=Cc1ccc(Nc2ncsn2)cc1:

bond: radicals formed | bond dissociation enthalpy (eV)
C-C: methyl radical, [CH3] + O=[C]c1c(O)cnnc1C=Cc1ccc(Nc2ncsn2)cc1 | 3.648
C-C: acetyl radical, C[C]=O + Oc1[c]c(C=Cc2ccc(Nc3ncsn3)cc2)nnc1 | 4.217
C-O: CC(=O)c1[c]cnnc1C=Cc1ccc(Nc2ncsn2)cc1 + hydroxyl radical, [OH] | 4.960
C-C: CC(=O)c1[c]nncc1O + [CH]=Cc1ccc(Nc2ncsn2)cc1 | 4.718
C-C: [CH]=Cc1nncc(O)c1C(C)=O + [c]1ccc(Nc2ncsn2)cc1 | 5.225
C-N: CC(=O)c1c(O)cnnc1C=Cc1cc[c]cc1 + [NH]c1ncsn1 | 4.249
C-N: CC(=O)c1c(O)cnnc1C=Cc1ccc([NH])cc1 + [c]1ncsn1 | 4.119
C-H: [CH2]C(=O)c1c(O)cnnc1C=Cc1ccc(Nc2ncsn2)cc1 + hydrogen atom, [H] | 4.197
O-H: CC(=O)c1c([O])cnnc1C=Cc1ccc(Nc2ncsn2)cc1 + hydrogen atom, [H] | 4.226
C-H: CC(=O)c1c(O)[c]nnc1C=Cc1ccc(Nc2ncsn2)cc1 + hydrogen atom, [H] | 4.755
C-H: CC(=O)c1c(O)cnnc1[C]=Cc1ccc(Nc2ncsn2)cc1 + hydrogen atom, [H] | 4.486
C-H: CC(=O)c1c(O)cnnc1C=[C]c1ccc(Nc2ncsn2)cc1 + hydrogen atom, [H] | 4.564
C-H: CC(=O)c1c(O)cnnc1C=Cc1[c]cc(Nc2ncsn2)cc1 + hydrogen atom, [H] | 4.850
C-H: CC(=O)c1c(O)cnnc1C=Cc1c[c]c(Nc2ncsn2)cc1 + hydrogen atom, [H] | 4.909
N-H: CC(=O)c1c(O)cnnc1C=Cc1ccc([N]c2ncsn2)cc1 + hydrogen atom, [H] | 3.923
C-H: CC(=O)c1c(O)cnnc1C=Cc1ccc(Nc2n[c]sn2)cc1 + hydrogen atom, [H] | 4.903

COP(C)(=O)OCc1ccc(N)cc1:

C-O: methyl radical, [CH3] + CP([O])(=O)OCc1ccc(N)cc1 | 3.959
O-P: methoxy radical, C[O] + C[P](=O)OCc1ccc(N)cc1 | 4.824
C-P: CO[P](=O)OCc1ccc(N)cc1 + methyl radical, [CH3] | 4.120
O-P: CO[P](C)=O + Nc1ccc(C[O])cc1 | 4.880
C-O: COP(C)([O])=O + [CH2]c1ccc(N)cc1 | 3.498
C-C: [CH2]OP(C)(=O)OC + Nc1cc[c]cc1 | 4.549
C-N: COP(C)(=O)OCc1cc[c]cc1 + amino radical, [NH2] | 4.541
C-H: [CH2]OP(C)(=O)OCc1ccc(N)cc1 + hydrogen atom, [H] | 4.340
C-H: [CH2]P(=O)(OC)OCc1ccc(N)cc1 + hydrogen atom, [H] | 4.501
C-H: COP(C)(=O)O[CH]c1ccc(N)cc1 + hydrogen atom, [H] | 3.790
C-H: COP(C)(=O)OCc1[c]cc(N)cc1 + hydrogen atom, [H] | 4.890
C-H: COP(C)(=O)OCc1c[c]c(N)cc1 + hydrogen atom, [H] | 4.909
N-H: COP(C)(=O)OCc1ccc([NH])cc1 + hydrogen atom, [H] | 3.965

O=C(Cc1cccs1)SCC1CO1:

C-C: O=[C]SCC1CO1 + [CH2]c1cccs1 | 2.905
C-C: [CH2]C(=O)SCC1CO1 + [c]1cccs1 | 4.405
C-S: O=[C]Cc1cccs1 + [S]CC1CO1 | 3.304
C-S: O=C([S])Cc1cccs1 + [CH2]C1CO1 | 3.173
C-C: [CH2]SC(=O)Cc1cccs1 + [CH]1CO1 | 3.919
C-H: O=C([CH]c1cccs1)SCC1CO1 + hydrogen atom, [H] | 3.436
C-H: O=C(Cc1[c]ccs1)SCC1CO1 + hydrogen atom, [H] | 5.006
C-H: O=C(Cc1c[c]cs1)SCC1CO1 + hydrogen atom, [H] | 5.008
C-H: O=C(Cc1cc[c]s1)SCC1CO1 + hydrogen atom, [H] | 5.109
C-H: O=C(Cc1cccs1)S[CH]C1CO1 + hydrogen atom, [H] | 4.082
C-H: O=C(Cc1cccs1)SC[C]1CO1 + hydrogen atom, [H] | 4.494
C-H: O=C(Cc1cccs1)SCC1[CH]O1 + hydrogen atom, [H] | 4.523